**Computed vibrations (isolated molecules, harmonic)**

C(=N/c1cncnc1)/c1ccncn1, C9H7N5:

Vibrational wavenumbers, cm⁻¹: 30, 49, 68, 134, 176, 247, 274, 370, 416, 428, 452, 536, 553, 604, 632, 673, 731, 746, 787, 817, 850, 881, 924, 968, 978, 986, 1000, 1005, 1023, 1055, 1099, 1129, 1184, 1192, 1199, 1208, 1240, 1279, 1323, 1368, 1403, 1421, 1445, 1461, 1498, 1591, 1599, 1614, 1620, 1699, 3144, 3167, 3179, 3186, 3198, 3202, 3226
Zero-point energy: 408.3 kJ/mol
Entropy at 298.15 K (vibrations below 60 cm^-1 counted as 60): 431.7 J/(mol K)
Rotational constants (GHz): 1.525, 0.464, 0.406

C(=N/c1cncnn1)/[C@@H]1C[C@H]2SCC[C@@]2(O[C@H]2CCCCN2)C1, C16H23N5OS:

Vibrational wavenumbers, cm⁻¹: 18, 22, 35, 50, 57, 70, 91, 109, 134, 168, 188, 206, 230, 237, 283, 314, 332, 332, 373, 392, 398, 402, 436, 449, 490, 506, 536, 540, 554, 585, 613, 637, 640, 688, 704, 722, 754, 760, 784, 807, 834, 840, 845, 872, 875, 898, 912, 921, 923, 930, 949, 971, 975, 994, 1000, 1016, 1030, 1038, 1066, 1071, 1075, 1076, 1079, 1079, 1104, 1122, 1142, 1144, 1165, 1168, 1184, 1195, 1208, 1211, 1215, 1233, 1252, 1263, 1277, 1280, 1292, 1298, 1309, 1313, 1325, 1336, 1350, 1350, 1371, 1377, 1384, 1391, 1393, 1397, 1428, 1431, 1447, 1476, 1479, 1488, 1489, 1492, 1499, 1504, 1509, 1516, 1539, 1609, 1701, 2985, 3028, 3034, 3036, 3042, 3044, 3048, 3055, 3058, 3085, 3086, 3087, 3092, 3092, 3097, 3101, 3108, 3113, 3116, 3128, 3187, 3213, 3558
Zero-point energy: 1022.6 kJ/mol
Entropy at 298.15 K (vibrations below 60 cm^-1 counted as 60): 612.9 J/(mol K)
Rotational constants (GHz): 0.498, 0.124, 0.115

C(=N/c1cncnn1)/[C@@H]1C[C@H]2SCC[C@]2(O[C@H]2CCCCN2)C1, C16H23N5OS:

Vibrational wavenumbers, cm⁻¹: 16, 30, 45, 54, 64, 77, 82, 114, 137, 160, 183, 194, 223, 244, 257, 302, 330, 362, 375, 379, 393, 403, 443, 446, 472, 482, 516, 532, 543, 575, 608, 615, 639, 654, 689, 720, 776, 785, 811, 820, 825, 834, 856, 869, 883, 905, 910, 931, 943, 951, 955, 961, 974, 988, 990, 1000, 1036, 1037, 1061, 1069, 1076, 1088, 1093, 1102, 1119, 1126, 1141, 1148, 1162, 1163, 1174, 1192, 1200, 1209, 1226, 1242, 1253, 1278, 1280, 1288, 1296, 1299, 1312, 1320, 1332, 1343, 1347, 1350, 1366, 1368, 1372, 1387, 1390, 1396, 1409, 1426, 1445, 1470, 1483, 1488, 1489, 1490, 1493, 1496, 1498, 1505, 1539, 1608, 1700, 2993, 3017, 3022, 3029, 3031, 3034, 3049, 3053, 3066, 3076, 3079, 3080, 3085, 3088, 3095, 3100, 3104, 3128, 3136, 3145, 3183, 3208, 3468
Zero-point energy: 1021.4 kJ/mol
Entropy at 298.15 K (vibrations below 60 cm^-1 counted as 60): 613.6 J/(mol K)
Rotational constants (GHz): 0.333, 0.194, 0.134